Electron affinities of radicals (calculated, isolated molecules, 298.15 K, ±0.6 kcal/mol):

radical	anion	electron affinity (kcal/mol)
CCOC1CCC(OC)[N]1	CCOC1CCC(OC)[N-]1	40.7
CCOC1CC[C](S(=O)(=O)CC(=O)O)C1	CCOC1CC[C-](S(=O)(=O)CC(=O)O)C1	55.9
CCOC1CCC(OC(=O)c2cncnc2[N]C)C1	CCOC1CCC(OC(=O)c2cncnc2[N-]C)C1	68.7
CCOC1CCC(S(=O)(=O)[CH]C(=O)O)C1	CCOC1CCC(S(=O)(=O)[CH-]C(=O)O)C1	79.6
CCOC1CCC(S(=O)(=O)CC([O])=O)C1	CCOC1CCC(S(=O)(=O)CC(=O)[O-])C1	95.9